Calculated proton affinities (gas phase, 298.15 K, from a machine-learned potential, ±1.9 kJ/mol)

**CCCC(O)CN(C)C**

ion formed	atom	proton affinity (kJ/mol)
CCCC(O)C[NH+](C)C	N	977

**CC(=O)ON=CCCl**

ion formed	atom	proton affinity (kJ/mol)
CC(=O)O[NH+]=CCCl	N	865

**CB(C)CCN**

ion formed	atom	proton affinity (kJ/mol)
CB(C)CC[NH3+]	N	930

**CN(C=O)CC#N**

ion formed	atom	proton affinity (kJ/mol)
CN(C=[OH+])CC#N	O	834

**Cc1sccc1C=NO**

ion formed	atom	proton affinity (kJ/mol)
Cc1sccc1C=[NH+]O	N	890
Cc1sccc1C=N[OH2+]	O	772

**C#CC(C)OO**

ion formed	atom	proton affinity (kJ/mol)
C#CC(C)[OH+]O	O	746
C#CC(C)O[OH2+]	O	733